**Computed bond strengths (isolated molecules, 298.15 K, ±2 kJ/mol)**

N=C(S)CC(N)=O

bond	radicals formed	bond dissociation enthalpy (kJ/mol)
C-S	N=[C]CC(N)=O + sulfanyl radical, [SH]	316
C-C	[CH2]C(=N)S + N[C]=O	338
C-C	N=[C]S + [CH2]C(N)=O	352
S-H	N=C([S])CC(N)=O + hydrogen atom, [H]	365
C-H	N=C(S)[CH]C(N)=O + hydrogen atom, [H]	376
N-H	[N]=C(S)CC(N)=O + hydrogen atom, [H]	390
C-N	N=C(S)C[C]=O + amino radical, [NH2]	425
N-H	[NH]C(=O)CC(=N)S + hydrogen atom, [H]	479

COc1cccc(NCC(F)(F)F)c1

bond	radicals formed	bond dissociation enthalpy (kJ/mol)
C-O	methyl radical, [CH3] + [O]c1cccc(NCC(F)(F)F)c1	270
C-N	COc1cccc([NH])c1 + [CH2]C(F)(F)F	307
N-H	COc1cccc([N]CC(F)(F)F)c1 + hydrogen atom, [H]	365
C-C	[CH2]Nc1cccc(OC)c1 + F[C](F)F	376
C-H	COc1cccc(N[CH]C(F)(F)F)c1 + hydrogen atom, [H]	376
C-H	[CH2]Oc1cccc(NCC(F)(F)F)c1 + hydrogen atom, [H]	409
C-N	COc1c[c]ccc1 + [NH]CC(F)(F)F	422
C-O	methoxy radical, C[O] + FC(F)(F)CNc1c[c]ccc1	427
C-H	COc1[c]c(NCC(F)(F)F)ccc1 + hydrogen atom, [H]	470
C-H	COc1c[c]cc(NCC(F)(F)F)c1 + hydrogen atom, [H]	471
C-H	COc1cc[c]c(NCC(F)(F)F)c1 + hydrogen atom, [H]	473
C-H	COc1[c]ccc(NCC(F)(F)F)c1 + hydrogen atom, [H]	476
C-F	COc1cccc(NC[C](F)F)c1 + fluorine atom, [F]	530

CC(=O)N(C(=O)CC(=O)O)c1ccc2[nH]cnc2c1C(F)(F)F

bond	radicals formed	bond dissociation enthalpy (kJ/mol)
C-C	CC(=O)N([C]=O)c1ccc2[nH]cnc2c1C(F)(F)F + [CH2]C(=O)O	344
C-N	acetyl radical, C[C]=O + O=C(O)CC(=O)[N]c1ccc2[nH]cnc2c1C(F)(F)F	344
C-N	CC(=O)[N]c1ccc2[nH]cnc2c1C(F)(F)F + O=[C]CC(=O)O	363
C-C	[CH2]C(=O)N(C(C)=O)c1ccc2[nH]cnc2c1C(F)(F)F + O=[C]O	371
C-C	methyl radical, [CH3] + O=[C]N(C(=O)CC(=O)O)c1ccc2[nH]cnc2c1C(F)(F)F	371
C-H	CC(=O)N(C(=O)[CH]C(=O)O)c1ccc2[nH]cnc2c1C(F)(F)F + hydrogen atom, [H]	403
C-H	[CH2]C(=O)N(C(=O)CC(=O)O)c1ccc2[nH]cnc2c1C(F)(F)F + hydrogen atom, [H]	412
N-H	CC(=O)N(C(=O)CC(=O)O)c1ccc2c(c1C(F)(F)F)N=C[N]2 + hydrogen atom, [H]	429
C-N	CC(=O)[N]C(=O)CC(=O)O + FC(F)(F)c1[c]ccc2[nH]cnc12	450
C-C	CC(=O)N(C(=O)CC(=O)O)c1[c]c2nc[nH]c2cc1 + F[C](F)F	456
C-O	CC(=O)N(C(=O)C[C]=O)c1ccc2[nH]cnc2c1C(F)(F)F + hydroxyl radical, [OH]	460
O-H	CC(=O)N(C(=O)CC([O])=O)c1ccc2[nH]cnc2c1C(F)(F)F + hydrogen atom, [H]	463
C-H	CC(=O)N(C(=O)CC(=O)O)c1c[c]c2[nH]cnc2c1C(F)(F)F + hydrogen atom, [H]	477
C-H	CC(=O)N(C(=O)CC(=O)O)c1[c]cc2[nH]cnc2c1C(F)(F)F + hydrogen atom, [H]	485
C-F	CC(=O)N(C(=O)CC(=O)O)c1ccc2[nH]cnc2c1[C](F)F + fluorine atom, [F]	487
C-H	CC(=O)N(C(=O)CC(=O)O)c1ccc2[nH][c]nc2c1C(F)(F)F + hydrogen atom, [H]	487

N#CCOCBr

bond	radicals formed	bond dissociation enthalpy (kJ/mol)
C-Br	[CH2]OCC#N + bromine atom, [Br]	291
C-O	[CH2]C#N + [O]CBr	312
C-O	N#CC[O] + [CH2]Br	370
C-H	N#C[CH]OCBr + hydrogen atom, [H]	379
C-H	N#CCO[CH]Br + hydrogen atom, [H]	412
C-C	[C]#N + [CH2]OCBr	479